Computed conformers of CC#C[C@@H]1N[C@@H]1CF (gas phase, atoms numbered as in the SMILES, hydrogens last, from a machine-learned potential, ±0.4 kJ/mol):

| conformer | shape | relative energy (kJ/mol) |
| --- | --- | --- |
| 1 | N5-C6-C7-F8 78° | 0.0 |
| 2 | N5-C6-C7-F8 -163° | 0.8 |
| 3 | N5-C6-C7-F8 -16° | 6.0 |
| 4 | N5-C6-C7-F8 -35° | 18.5 |